Isomers, calculated (isolated molecules, 298.15 K)

C9H16O2 (±0.9 kJ/mol):

| isomer | enthalpy above the lowest of these (kJ/mol) |
| --- | --- |
| CCCOC(=O)/C=C/C(C)C | 0 |
| CCCOC(=O)/C=C\C(C)C | 8 |

C10H20N6O (±3 kJ/mol):

| isomer | enthalpy above the lowest of these (kJ/mol) |
| --- | --- |
| CCCOc1nc(N(C)CCN)nnc1NC | 0 |
| NN[C@@H]1C[C@@H](CCCn2nnc(CCO)n2)C1 | 167 |

C11H12O3 (±1 kJ/mol):

| isomer | enthalpy above the lowest of these (kJ/mol) |
| --- | --- |
| CC(=O)/C=C/OCOc1ccccc1 | 0 |
| CC(=O)/C=C\OCOc1ccccc1 | 6 |

C9H10N4O6 (±1.2 kJ/mol):

| isomer | enthalpy above the lowest of these (kJ/mol) |
| --- | --- |
| C[C@](N)(c1cc(/C(C=O)=N\O)oc1C(N)=O)[N+](=O)[O-] | 0 |
| C[C@](N)(c1cc(/C(C=O)=N/O)oc1C(N)=O)[N+](=O)[O-] | 13 |

C9H17N3O (±2 kJ/mol):

| isomer | enthalpy above the lowest of these (kJ/mol) |
| --- | --- |
| C1C[C@@H]2NCN[C@H]2[C@@H]2CCO[C@@H]2N1 | 0 |
| C1CCC(/N=N/[C@H]2COCN2)CC1 | 79 |

C16H12N2 (±1.2 kJ/mol):

| isomer | enthalpy above the lowest of these (kJ/mol) |
| --- | --- |
| C=C(/C=C/c1ccc(C#N)cc1)c1ccncc1 | 0 |
| C=C(/C=C\c1ccc(C#N)cc1)c1ccncc1 | 12 |